Conformers (computed, isolated molecules, atoms numbered as in the SMILES, hydrogens last, machine-learned potential, ±0.4 kJ/mol):

C[Si](C)(C)[C@@H]1CCO[C@]1(SCc1nnns1)[Si](C)(C)C

conformer	shape	ΔE (kJ/mol)
1	C1-Si2-C5-C6 -62°; O8-C9-S10-C11 45°; C9-S10-C11-C12 -73°; S10-C11-C12-N13 143°; O8-C9-Si17-C18 51°	0.00
2	C1-Si2-C5-C6 179°; O8-C9-S10-C11 -15°; C9-S10-C11-C12 77°; S10-C11-C12-N13 -157°; O8-C9-Si17-C18 171°	5.20
3	C1-Si2-C5-C6 -60°; O8-C9-S10-C11 -27°; C9-S10-C11-C12 122°; S10-C11-C12-N13 -97°; O8-C9-Si17-C18 64°	8.69
4	C1-Si2-C5-C6 178°; O8-C9-S10-C11 45°; C9-S10-C11-C12 80°; S10-C11-C12-N13 46°; O8-C9-Si17-C18 -68°	9.33

C[Si](C)(C)[C@@H]1CCO[C@@H]1[C@@H](O)NO

conformer	shape	ΔE (kJ/mol)
1	C1-Si2-C5-C6 -66°; O8-C9-C10-O11 -64°; C9-C10-O11-H30 168°; C9-C10-N12-O13 -171°; C10-N12-O13-H32 -121°; hydrogen bond O11-H···O13 2.17 Å	0.00
2	C1-Si2-C5-C6 59°; O8-C9-C10-O11 39°; C9-C10-O11-H30 -34°; C9-C10-N12-O13 178°; C10-N12-O13-H32 49°; hydrogen bond O11-H···O8 2.02 Å; hydrogen bond O13-H···O11 2.24 Å	1.27
3	C1-Si2-C5-C6 -60°; O8-C9-C10-O11 38°; C9-C10-O11-H30 -32°; C9-C10-N12-O13 172°; C10-N12-O13-H32 -133°; hydrogen bond O11-H···O8 1.99 Å	8.41

C[Si](C)(C)[C@@H]1CCO[C@@H]1[C@H](O)NO

conformer	shape	ΔE (kJ/mol)
1	C1-Si2-C5-C6 -59°; O8-C9-C10-O11 170°; C9-C10-O11-H30 -77°; C9-C10-N12-O13 -157°; C10-N12-O13-H32 -114°; hydrogen bond N12-H···O8 2.15 Å	0.00
2	C1-Si2-C5-C6 -176°; O8-C9-C10-O11 169°; C9-C10-O11-H30 -174°; C9-C10-N12-O13 -171°; C10-N12-O13-H32 -132°	1.03
3	C1-Si2-C5-C6 -60°; O8-C9-C10-O11 152°; C9-C10-O11-H30 -69°; C9-C10-N12-O13 60°; C10-N12-O13-H32 -97°	2.92
4	C1-Si2-C5-C6 -178°; O8-C9-C10-O11 64°; C9-C10-O11-H30 -47°; C9-C10-N12-O13 -175°; C10-N12-O13-H32 126°	5.99
5	C1-Si2-C5-C6 -178°; O8-C9-C10-O11 179°; C9-C10-O11-H30 -176°; C9-C10-N12-O13 -170°; C10-N12-O13-H32 -132°	8.75